**Conformers (calculated, gas phase, atoms numbered as in the SMILES, hydrogens last, ±0.4 kJ/mol)**

CC(C)[C@]1([N+](=O)[O-])C[C@@H](S(N)(=O)=O)CC[C@H]1C#N

conformer: shape | energy above the lowest (kJ/mol)
- 1: C1-C2-C4-N5 -77°; C2-C4-N5-O6 77°; C8-C9-S10-N11 63°; C9-S10-N11-H29 116°; C2 on C4 axial; N5 on C4 equatorial; S10 on C9 equatorial; C17 on C16 axial | 0.0
- 2: C1-C2-C4-N5 50°; C2-C4-N5-O6 -99°; C8-C9-S10-N11 -61°; C9-S10-N11-H29 117°; C2 on C4 axial; N5 on C4 equatorial; S10 on C9 equatorial; C17 on C16 axial | 4.1
- 3: C1-C2-C4-N5 73°; C2-C4-N5-O6 71°; C8-C9-S10-N11 61°; C9-S10-N11-H29 -114°; C2 on C4 axial; N5 on C4 equatorial; S10 on C9 equatorial; C17 on C16 axial | 17.3
- 4: C1-C2-C4-N5 152°; C2-C4-N5-O6 88°; C8-C9-S10-N11 63°; C9-S10-N11-H29 -116°; C2 on C4 axial; N5 on C4 equatorial; S10 on C9 equatorial; C17 on C16 axial | 18.2
- 5: C1-C2-C4-N5 -158°; C2-C4-N5-O6 72°; C8-C9-S10-N11 -61°; C9-S10-N11-H29 -118°; C2 on C4 axial; N5 on C4 equatorial; S10 on C9 equatorial; C17 on C16 axial | 21.2

CC(C)[C@]1([N+](=O)[O-])C[C@@H](S(N)(=O)=O)CC[C@@H]1C#N

- 1: C1-C2-C4-N5 -37°; C2-C4-N5-O6 -67°; C8-C9-S10-N11 -63°; C9-S10-N11-H29 -116°; C2 on C4 axial; N5 on C4 equatorial; S10 on C9 equatorial; C17 on C16 equatorial | 0.0
- 2: C1-C2-C4-N5 -37°; C2-C4-N5-O6 113°; C8-C9-S10-N11 -175°; C9-S10-N11-H29 116°; C2 on C4 axial; N5 on C4 equatorial; S10 on C9 equatorial; C17 on C16 equatorial | 1.9
- 3: C1-C2-C4-N5 -173°; C2-C4-N5-O6 -96°; C8-C9-S10-N11 -53°; C9-S10-N11-H29 98°; hydrogen bond N11-H···O6 2.18 Å | 4.6
- 4: C1-C2-C4-N5 -62°; C2-C4-N5-O6 -85°; C8-C9-S10-N11 -57°; C9-S10-N11-H29 122° | 5.5
- 5: C1-C2-C4-N5 -62°; C2-C4-N5-O6 -86°; C8-C9-S10-N11 -172°; C9-S10-N11-H29 112° | 5.8

C=C[C@H](CO)C[C@H](C=C)C(F)(F)F

- 1: C1-C2-C3-C4 -106°; C2-C3-C4-O5 63°; C3-C4-O5-H20 -51°; C2-C3-C6-C7 -62°; C3-C6-C7-C8 -70° | 0.0
- 2: C1-C2-C3-C4 -121°; C2-C3-C4-O5 -62°; C3-C4-O5-H20 -76°; C2-C3-C6-C7 -66°; C3-C6-C7-C8 -67° | 1.5
- 3: C1-C2-C3-C4 115°; C2-C3-C4-O5 -71°; C3-C4-O5-H20 56°; C2-C3-C6-C7 176°; C3-C6-C7-C8 -175° | 4.6
- 4: C1-C2-C3-C4 -123°; C2-C3-C4-O5 -69°; C3-C4-O5-H20 171°; C2-C3-C6-C7 174°; C3-C6-C7-C8 -175° | 7.1
- 5: C1-C2-C3-C4 17°; C2-C3-C4-O5 173°; C3-C4-O5-H20 -70°; C2-C3-C6-C7 -61°; C3-C6-C7-C8 -60° | 7.7

NN[C@H]1CC[C@H](/C=N/c2ccccc2)Cc2ncccc2S1

- 1: H23-N1-N2-C3 -87°; N1-N2-C3-C4 -65°; C5-C6-C7-N8 -7°; C7-N8-C9-C10 -48° | 0.0
- 2: H23-N1-N2-C3 -93°; N1-N2-C3-C4 60°; C5-C6-C7-N8 -119°; C7-N8-C9-C10 48° | 7.7
- 3: H23-N1-N2-C3 -91°; N1-N2-C3-C4 160°; C5-C6-C7-N8 103°; C7-N8-C9-C10 -49° | 7.9
- 4: H23-N1-N2-C3 168°; N1-N2-C3-C4 162°; C5-C6-C7-N8 106°; C7-N8-C9-C10 -47° | 8.0
- 5: H23-N1-N2-C3 -84°; N1-N2-C3-C4 177°; C5-C6-C7-N8 121°; C7-N8-C9-C10 48° | 11.1

NN[C@H]1CC[C@H](/C=N\c2ccccc2)Cc2ncccc2S1

- 1: H23-N1-N2-C3 154°; N1-N2-C3-C4 -65°; C5-C6-C7-N8 122°; C7-N8-C9-C10 -124° | 0.0
- 2: H23-N1-N2-C3 -32°; N1-N2-C3-C4 160°; C5-C6-C7-N8 97°; C7-N8-C9-C10 85° | 2.6
- 3: H23-N1-N2-C3 -32°; N1-N2-C3-C4 161°; C5-C6-C7-N8 144°; C7-N8-C9-C10 -83° | 4.4
- 4: H23-N1-N2-C3 33°; N1-N2-C3-C4 176°; C5-C6-C7-N8 105°; C7-N8-C9-C10 90° | 5.3
- 5: H23-N1-N2-C3 155°; N1-N2-C3-C4 161°; C5-C6-C7-N8 87°; C7-N8-C9-C10 -104° | 11.7

CCO[C@H]1COCO[C@H]2C[C@H](NO)C[C@H]2C1

- 1: C1-C2-O3-C4 84°; C2-O3-C4-C5 93°; C10-C11-N12-O13 173°; C11-N12-O13-H32 126° | 0.0
- 2: C1-C2-O3-C4 -83°; C2-O3-C4-C5 146°; C10-C11-N12-O13 170°; C11-N12-O13-H32 125° | 2.5
- 3: C1-C2-O3-C4 -177°; C2-O3-C4-C5 -68°; C10-C11-N12-O13 174°; C11-N12-O13-H32 126° | 4.0
- 4: C1-C2-O3-C4 -82°; C2-O3-C4-C5 147°; C10-C11-N12-O13 56°; C11-N12-O13-H32 125° | 4.7
- 5: C1-C2-O3-C4 68°; C2-O3-C4-C5 -92°; C10-C11-N12-O13 173°; C11-N12-O13-H32 126° | 12.9